Calculated enthalpies of isomers (gas phase, 298.15 K, ±0.9 kJ/mol)

C2H5FN2

isomer	enthalpy above the lowest of these (kJ/mol)
N=C(N)CF	0.0
N/C=N/CF	10.3
NC/N=C\F	42.1
N[C@H]1N[C@H]1F	103.9
N/N=C/CF	121.4
C/N=N/CF	140.8
N[C@H]1C[N@]1F	275.2

C7H6ClN

isomer	enthalpy above the lowest of these (kJ/mol)
Cl/C=C/c1ccncc1	0.0
Cl/C=C\c1ccncc1	4.2